## Isomers (calculated, isolated molecules, 298.15 K)

### C7H8O3 (±0.8 kJ/mol)

isomer: enthalpy above the lowest of these (kJ/mol)
C#C[C@H]1C[C@H](OC)C(=O)O1: 0.0
C#C[C@H]1C[C@@H](OC)C(=O)O1: 2.9

### C12H20N4O3S (±1.3 kJ/mol)

CO/N=C/[C@H]1COCC[C@@]1(CN)N(O)Cc1cscn1: 0.0
CO/N=C/[C@H]1COCC[C@]1(CN)N(O)Cc1cscn1: 3.9
CO/N=C\[C@H]1COCC[C@@]1(CN)N(O)Cc1cscn1: 16.0
CO/N=C\[C@H]1COCC[C@]1(CN)N(O)Cc1cscn1: 26.6

### C11H12F3NO3 (±3 kJ/mol)

NC(=O)C[C@H](O)[C@H](O)c1ccc(C(F)(F)F)cc1: 0.0
CC(=O)O[C@H](Cc1ccc(N)cc1)OC(F)(F)F: 12.6
COC(=O)C[C@](N)(O)c1ccc(C(F)(F)F)cc1: 22.2
COc1ccc(CN(C=O)COC(F)(F)F)cc1: 112.6
CN(COc1ccccc1)C(=O)COC(F)(F)F: 117.0
COCCc1c(O)ncc2c1[C@H](OC(F)(F)F)C2: 212.1

### C14H18 (±1 kJ/mol)

c1ccc(C[C@H]2C[C@@H]2C2CCC2)cc1: 0.0
c1ccc(C[C@H]2C[C@H]2C2CCC2)cc1: 4.2

### C9H18N2O3S (±1 kJ/mol)

CCC(=O)[C@H]1CCN[C@H](S(N)(=O)=O)CC1: 0.0
CCC(=O)[C@H]1CCN[C@@H](S(N)(=O)=O)CC1: 1.9

### C6H13NS (±0.8 kJ/mol)

CC/C=C/N(C)CS: 0.0
CC/C=C\N(C)CS: 14.5

### C13H12O3 (±1.1 kJ/mol)

C=C[C@H](O/C=C\c1ccco1)c1ccco1: 0.0
C=C[C@H](O/C=C/c1ccco1)c1ccco1: 2.1

### C11H19OP (±1 kJ/mol)

C=C[C@@H](C[C@@H](C=C)P(C)C)[C@H]1CO1: 0.0
C=C[C@@H](C[C@@H](C=C)P(C)C)[C@@H]1CO1: 0.9
C=C[C@H](C[C@@H](C=C)P(C)C)[C@@H]1CO1: 1.0
C=C[C@H](C[C@@H](C=C)P(C)C)[C@H]1CO1: 5.7